A relaxed molecule, calculated positions (Å). Atoms in the order of the SMILES, hydrogens last

**COc1ccc(CNC(=O)C[S@@](C)=O)cc1**

Double bonds: C9=O10, S12=O14
Aromatic bonds: C3:C4, C3:C16, C4:C5, C5:C6, C6:C15, C15:C16

Angles: C1–O2–C3 117°, O2–C3–C4 124°, O2–C3–C16 116°, C4–C3–C16 120°, C3–C4–C5 119°, C4–C5–C6 121°, C5–C6–C7 121°, C5–C6–C15 118°, C7–C6–C15 121°, C6–C7–N8 112°, C7–N8–C9 119°, N8–C9–O10 124°, N8–C9–C11 114°, O10–C9–C11 121°, C9–C11–S12 113°, C11–S12–C13 98°, C11–S12–O14 106°, C13–S12–O14 107°, C6–C15–C16 121°, C3–C16–C15 120°

atom x y z
C1 -2.795 -2.302 2.785
O2 -1.385 -2.237 2.714
C3 -0.845 -1.870 1.520
C4 -1.587 -1.519 0.397
C5 -0.925 -1.159 -0.777
C6 0.463 -1.146 -0.848
C7 1.170 -0.673 -2.091
N8 1.560 0.729 -1.990
C9 0.619 1.691 -2.133
O10 -0.506 1.496 -2.564
C11 1.065 3.072 -1.695
S12 1.647 3.133 0.026
C13 0.238 2.315 0.781
O14 2.796 2.187 0.118
C15 1.190 -1.501 0.291
C16 0.550 -1.859 1.464
H17 -3.245 -1.321 2.622
H18 -3.194 -3.009 2.057
H19 -3.028 -2.644 3.788
H20 -2.666 -1.517 0.417
H21 -1.500 -0.862 -1.643
H22 2.075 -1.253 -2.266
H23 0.523 -0.773 -2.959
H24 2.333 0.965 -1.374
H25 0.233 3.766 -1.794
H26 1.915 3.427 -2.278
H27 0.429 2.304 1.851
H28 -0.661 2.890 0.563
H29 0.152 1.297 0.405
H30 2.273 -1.488 0.263
H31 1.107 -2.137 2.348